## Conformers, calculated (gas phase, atoms numbered as in the SMILES, hydrogens last, machine-learned potential, ±0.4 kJ/mol)

### CC(=O)C[C@H]1CC[C@H](Cc2ccccc2)C1=O

| conformer | shape | ΔE (kJ/mol) |
| --- | --- | --- |
| 1 | C1-C2-C4-C5 180°; C2-C4-C5-C6 -66°; C7-C8-C9-C10 -54°; C8-C9-C10-C11 -84° | 0.0 |
| 2 | C1-C2-C4-C5 178°; C2-C4-C5-C6 -65°; C7-C8-C9-C10 66°; C8-C9-C10-C11 -100° | 2.2 |
| 3 | C1-C2-C4-C5 141°; C2-C4-C5-C6 171°; C7-C8-C9-C10 -55°; C8-C9-C10-C11 101° | 3.9 |
| 4 | C1-C2-C4-C5 -177°; C2-C4-C5-C6 74°; C7-C8-C9-C10 65°; C8-C9-C10-C11 -99° | 4.9 |

### CC(=O)C[C@H]1CC[C@@H](Cc2ccccc2)C1=O

| conformer | shape | ΔE (kJ/mol) |
| --- | --- | --- |
| 1 | C1-C2-C4-C5 -174°; C2-C4-C5-C6 -65°; C7-C8-C9-C10 -69°; C8-C9-C10-C11 -75° | 0.0 |
| 2 | C1-C2-C4-C5 -174°; C2-C4-C5-C6 74°; C7-C8-C9-C10 -69°; C8-C9-C10-C11 103° | 2.8 |
| 3 | C1-C2-C4-C5 124°; C2-C4-C5-C6 168°; C7-C8-C9-C10 58°; C8-C9-C10-C11 -88° | 4.9 |
| 4 | C1-C2-C4-C5 -47°; C2-C4-C5-C6 -178°; C7-C8-C9-C10 51°; C8-C9-C10-C11 -98° | 5.0 |

### CC(=O)C[C@H]1CC[C@@H](N)C1=O

| conformer | shape | ΔE (kJ/mol) |
| --- | --- | --- |
| 1 | C1-C2-C4-C5 -174°; C2-C4-C5-C6 -66°; C7-C8-N9-H23 66°; hydrogen bond N9-H···O3 2.30 Å | 0.0 |
| 2 | C1-C2-C4-C5 179°; C2-C4-C5-C6 -64°; C7-C8-N9-H23 172° | 0.9 |
| 3 | C1-C2-C4-C5 -173°; C2-C4-C5-C6 74°; C7-C8-N9-H23 -72° | 3.5 |
| 4 | C1-C2-C4-C5 -177°; C2-C4-C5-C6 76°; C7-C8-N9-H23 151° | 3.7 |
| 5 | C1-C2-C4-C5 -177°; C2-C4-C5-C6 74°; C7-C8-N9-H23 51° | 7.1 |

### CC(=O)C[C@H]1CC[C@H](P(C)C)C1=O

| conformer | shape | ΔE (kJ/mol) |
| --- | --- | --- |
| 1 | C1-C2-C4-C5 -179°; C2-C4-C5-C6 -65°; C7-C8-P9-C10 65° | 0.0 |
| 2 | C1-C2-C4-C5 -175°; C2-C4-C5-C6 75°; C7-C8-P9-C10 177° | 0.6 |
| 3 | C1-C2-C4-C5 -180°; C2-C4-C5-C6 -65°; C7-C8-P9-C10 -84° | 1.2 |
| 4 | C1-C2-C4-C5 -175°; C2-C4-C5-C6 73°; C7-C8-P9-C10 166° | 1.6 |
| 5 | C1-C2-C4-C5 180°; C2-C4-C5-C6 -62°; C7-C8-P9-C10 177° | 3.2 |

### CC(=O)C[C@H]1CC[C@@H](P(C)C)C1=O

| conformer | shape | ΔE (kJ/mol) |
| --- | --- | --- |
| 1 | C1-C2-C4-C5 -174°; C2-C4-C5-C6 73°; C7-C8-P9-C10 -73° | 0.0 |
| 2 | C1-C2-C4-C5 136°; C2-C4-C5-C6 168°; C7-C8-P9-C10 -74° | 3.0 |
| 3 | C1-C2-C4-C5 135°; C2-C4-C5-C6 168°; C7-C8-P9-C10 -172° | 4.8 |
| 4 | C1-C2-C4-C5 173°; C2-C4-C5-C6 -60°; C7-C8-P9-C10 84° | 7.9 |
| 5 | C1-C2-C4-C5 179°; C2-C4-C5-C6 -61°; C7-C8-P9-C10 -174° | 8.0 |